## Isomers of C5H6FNO2, calculated (gas phase, 298.15 K, ±0.19 kcal/mol)

isomer: enthalpy above the lowest of these (kcal/mol)
- O=[N+]([O-])[C@@H]1C[C@@H]1/C=C\F: 0.0
- O=[N+]([O-])[C@@H]1C[C@H]1/C=C\F: 0.0
- O=[N+]([O-])[C@@H]1C[C@H]1/C=C/F: 0.1
- O=[N+]([O-])[C@@H]1C[C@@H]1/C=C/F: 3.1